**Computed tautomeric equilibria (isolated molecules, 298.15 K, from a machine-learned potential, ±1.7 kJ/mol)**

tautomer A	tautomer B	ΔH (A to B) (kJ/mol)	ΔG (A to B) (kJ/mol)	B at equilibrium (%)
CC(=O)CNCC(C)=O	C=C(O)CNC=C(C)O	73.1	75.3	<1
CC(=O)CNCC(C)=O	C=C(O)CNCC(C)=O	37.1	38.2	<1
CC(=O)CNCC(C)=O	CC(O)=CNC=C(C)O	73.8	73.9	<1
CC(=O)CNCC(C)=O	CC(=O)CNC=C(C)O	23.5	23.1	<1
CC(=O)CNCC(F)(F)F	CC(O)=CNCC(F)(F)F	26.4	29.3	<1
CC(=O)CNCC(F)(F)F	C=C(O)CNCC(F)(F)F	42.3	46.4	<1
CC(=O)CNCC(N)=O	CC(=O)CNCC(=N)O	51.0	52.2	<1
CC(=O)CNCC(N)=O	CC(O)=CNC=C(N)O	122.8	126.7	<1
CC(=O)CNCC(N)=O	C=C(O)CNC=C(N)O	145.0	148.5	<1
CC(=O)CNCC(N)=O	CC(O)=CNCC(N)=O	33.4	36.4	<1